Isomers (calculated, isolated molecules, 298.15 K):

C9H14O2 (±0.2 kcal/mol)

isomer                          ΔH relative to the lowest isomer listed (kcal/mol)
O=C[C@@]1(O)C[C@H]2CCC[C@H]2C1  0.0
O=C[C@]1(O)C[C@H]2CCC[C@H]2C1   2.4
O=CC1(O)C[C@@H]2CCC[C@H]2C1     8.8

C13H19NO3S (±0.8 kcal/mol)

isomer                               ΔH relative to the lowest isomer listed (kcal/mol)
CC(C)(C)c1cccc(NC(=O)CS(C)(=O)=O)c1  0.0
CC(C)(C)CC(=O)Nc1cccc(S(C)(=O)=O)c1  1.6
CC(=O)c1cccc(S(=O)(=O)NCC(C)(C)C)c1  10.5